Conformers of O=C[C@]1(/N=C\c2ccnc(OC(F)(F)F)n2)CCCC[C@@H]1C(F)F (calculated, isolated molecules, atoms numbered as in the SMILES, hydrogens last, ±0.004 eV):

| conformer | shape | relative energy (eV) |
| --- | --- | --- |
| 1 | O1-C2-C3-N4 -133°; C2-C3-N4-C5 163°; N4-C5-C6-C7 -115°; N9-C10-O11-C12 -178°; C10-O11-C12-F13 -63°; C2 on C3 axial; N4 on C3 equatorial; C22 on C21 equatorial | 0.000 |
| 2 | O1-C2-C3-N4 175°; C2-C3-N4-C5 -59°; N4-C5-C6-C7 -166°; N9-C10-O11-C12 -174°; C10-O11-C12-F13 -64°; C2 on C3 axial; N4 on C3 equatorial; C22 on C21 equatorial | 0.011 |
| 3 | O1-C2-C3-N4 -132°; C2-C3-N4-C5 163°; N4-C5-C6-C7 -119°; N9-C10-O11-C12 1°; C10-O11-C12-F13 -63°; C2 on C3 axial; N4 on C3 equatorial; C22 on C21 equatorial | 0.022 |
| 4 | O1-C2-C3-N4 55°; C2-C3-N4-C5 25°; N4-C5-C6-C7 -160°; N9-C10-O11-C12 1°; C10-O11-C12-F13 180°; C2 on C3 axial; N4 on C3 equatorial; C22 on C21 equatorial | 0.044 |
| 5 | O1-C2-C3-N4 -125°; C2-C3-N4-C5 159°; N4-C5-C6-C7 -143°; N9-C10-O11-C12 163°; C10-O11-C12-F13 67°; C2 on C3 axial; N4 on C3 equatorial; C22 on C21 equatorial | 0.047 |